Computed reaction thermochemistry (gas phase, 298.15 K, ±0.03 eV):

| reaction | reaction enthalpy (eV) |
| --- | --- |
| Cc1cnc(Br)nc1 + Cl → Cc1cnc(Cl)nc1 + Br | 0.007 |
| Cc1cnc(Br)nc1 + ClCl → Cc1cnc(Br)nc1Cl + Cl | -1.349 |
| Cc1cnc(Br)nc1 + ClCl → ClCc1cnc(Br)nc1 + Cl | -1.106 |
| Cc1cnc(Br)nc1 + O[N+](=O)[O-] → Cc1cnc(Br)nc1[N+](=O)[O-] + O | -1.073 |
| Cc1cnc(C#N)nc1 + O[N+](=O)[O-] → Cc1cnc(C#N)nc1[N+](=O)[O-] + O | -1.023 |
| Cc1cnc(C#N)nc1 + C → C#N + Cc1cnc(C)nc1 | 0.060 |
| Cc1cnc(C#N)nc1 + O → Cc1cnc(C(N)=O)nc1 | -0.939 |
| Cc1cnc(C#N)nc1 + ClCl → N#Cc1ncc(CCl)cn1 + Cl | -1.078 |
| Cc1cnc(C(C)(C)C)nc1 + O[N+](=O)[O-] → Cc1cnc(C(C)(C)C)nc1[N+](=O)[O-] + O | -1.184 |
| Cc1cnc(C(C)(C)C)nc1 + ClCl → CC(C)(C)c1ncc(CCl)cn1 + Cl | -1.138 |
| Cc1cnc(C(C)(C)C)nc1 + ClCl → Cc1cnc(C(C)(C)CCl)nc1 + Cl | -1.281 |
| Cc1cnc(C(C)(C)C)nc1 + ClCl → Cc1cnc(C(C)(C)C)nc1Cl + Cl | -1.406 |
| Cc1cnc(C(C)C)nc1 + O[N+](=O)[O-] → Cc1cnc(C(C)C)nc1[N+](=O)[O-] + O | -1.179 |
| Cc1cnc(C(C)C)nc1 + ClCl → Cc1cnc(C(C)C)nc1Cl + Cl | -1.403 |
| Cc1cnc(C(C)C)nc1 + ClCl → CC(C)c1ncc(CCl)cn1 + Cl | -1.138 |
| Cc1cnc(C(C)C)nc1 + ClCl → Cc1cnc(C(C)(C)Cl)nc1 + Cl | -1.316 |
| Cc1cnc(C(N)=O)nc1 + ClCl → NC(=O)c1ncc(CCl)cn1 + Cl | -1.102 |
| Cc1cnc(C(N)=O)nc1 + ClCl → Cc1cnc(C(N)=O)nc1Cl + Cl | -1.364 |
| Cc1cnc(C(N)=O)nc1 + C → Cc1cnc(C)nc1 + NC=O | 0.210 |
| Cc1cnc(C(N)=O)nc1 + O → Cc1cnc(C(=O)O)nc1 + N | 0.152 |
| Cc1cnc(C=O)nc1 + O → Cc1cnc(C(O)O)nc1 | -0.404 |
| Cc1cnc(C=O)nc1 + CO → COC(O)c1ncc(C)cn1 | -0.624 |
| Cc1cnc(C=O)nc1 + [H][H] → Cc1cnc(CO)nc1 | -0.963 |
| Cc1cnc(C=O)nc1 + OO → Cc1cnc(C(=O)O)nc1 + O | -3.768 |
| Cc1cnc(CN)nc1 + C → CN + Cc1cnc(C)nc1 | 0.182 |
| Cc1cnc(CN)nc1 + O[N+](=O)[O-] → Cc1cnc(CN)nc1[N+](=O)[O-] + O | -1.160 |
| Cc1cnc(CN)nc1 + ClCl → NCc1ncc(CCl)cn1 + Cl | -1.132 |
| Cc1cnc(CN)nc1 + ClCl → Cc1cnc(CN)nc1Cl + Cl | -1.394 |
| Cc1cnc(CO)nc1 + ClCl → Cc1cnc(CO)nc1Cl + Cl | -1.375 |
| Cc1cnc(CO)nc1 + C → CO + Cc1cnc(C)nc1 | 0.276 |
| Cc1cnc(CO)nc1 + O[N+](=O)[O-] → Cc1cnc(CO)nc1[N+](=O)[O-] + O | -1.115 |
| Cc1cnc(CO)nc1 → Cc1cnc(C=O)nc1 + [H][H] | 0.963 |
| Cc1cnc(Cc2ccccc2)nc1 + O[N+](=O)[O-] → Cc1cnc(Cc2ccc([N+](=O)[O-])cc2)nc1 + O | -1.362 |
| Cc1cnc(Cc2ccccc2)nc1 + O[N+](=O)[O-] → Cc1cnc(Cc2cccc([N+](=O)[O-])c2)nc1 + O | -1.349 |
| Cc1cnc(Cc2ccccc2)nc1 + C → Cc1ccccc1 + Cc1cnc(C)nc1 | 0.108 |
| Cc1cnc(Cc2ccccc2)nc1 + ClCl → Cc1cnc(C(Cl)c2ccccc2)nc1 + Cl | -1.157 |
| Cc1cnc(Cl)nc1 + ClCl → Cc1cnc(Cl)nc1Cl + Cl | -1.349 |
| Cc1cnc(Cl)nc1 + ClCl → ClCc1cnc(Cl)nc1 + Cl | -1.108 |
| Cc1cnc(Cl)nc1 + O[N+](=O)[O-] → Cc1cnc(Cl)nc1[N+](=O)[O-] + O | -1.074 |
| Cc1cnc(F)nc1 + O[N+](=O)[O-] → Cc1cnc(F)nc1[N+](=O)[O-] + O | -1.063 |
| Cc1cnc(F)nc1 + ClCl → Cc1cnc(F)nc1Cl + Cl | -1.343 |
| Cc1cnc(F)nc1 + ClCl → Fc1ncc(CCl)cn1 + Cl | -1.114 |
| Cc1cnc(O)nc1 + ClCl → Cc1cnc(O)nc1Cl + Cl | -1.374 |
| Cc1cnc(O)nc1 + O[N+](=O)[O-] → Cc1cnc(O)nc1[N+](=O)[O-] + O | -1.123 |
| Cc1cnc(O)nc1 + ClCl → Oc1ncc(CCl)cn1 + Cl | -1.145 |